## Conformers, calculated (isolated molecules, atoms numbered as in the SMILES, hydrogens last, machine-learned potential, ±0.004 eV)

### C#CN1CC[C@H](C(C)=O)C1

{"conformer": "1", "shape": "C5-C6-C7-C8 -168°", "energy_above_the_lowest_ev": 0.000}
{"conformer": "2", "shape": "C5-C6-C7-C8 60°", "energy_above_the_lowest_ev": 0.020}
{"conformer": "3", "shape": "C5-C6-C7-C8 -180°", "energy_above_the_lowest_ev": 0.024}
{"conformer": "4", "shape": "C5-C6-C7-C8 -59°", "energy_above_the_lowest_ev": 0.027}
{"conformer": "5", "shape": "C5-C6-C7-C8 -173°", "energy_above_the_lowest_ev": 0.031}

### C#CN1CC[C@H](C(C)C)C1

{"conformer": "1", "shape": "C5-C6-C7-C8 59°", "energy_above_the_lowest_ev": 0.000}
{"conformer": "2", "shape": "C5-C6-C7-C8 61°", "energy_above_the_lowest_ev": 0.008}
{"conformer": "3", "shape": "C5-C6-C7-C8 -52°", "energy_above_the_lowest_ev": 0.064}
{"conformer": "4", "shape": "C5-C6-C7-C8 -55°", "energy_above_the_lowest_ev": 0.067}
{"conformer": "5", "shape": "C5-C6-C7-C8 70°", "energy_above_the_lowest_ev": 0.077}

### C#CN1CC[C@H](C2CC2)C1

{"conformer": "1", "shape": "C5-C6-C7-C8 87°", "energy_above_the_lowest_ev": 0.000}
{"conformer": "2", "shape": "C5-C6-C7-C8 157°", "energy_above_the_lowest_ev": 0.001}
{"conformer": "3", "shape": "C5-C6-C7-C8 157°", "energy_above_the_lowest_ev": 0.012}
{"conformer": "4", "shape": "C5-C6-C7-C8 -163°", "energy_above_the_lowest_ev": 0.023}
{"conformer": "5", "shape": "C5-C6-C7-C8 -45°", "energy_above_the_lowest_ev": 0.052}